## Calculated tautomeric equilibria (gas phase, 298.15 K, from a machine-learned potential, ±0.02 eV)

tautomer A: tautomer B, ΔH (A to B) (eV), ΔG (A to B) (eV)
C=C(C)C=CC1CC1NC(C)=O: C=C(C)C=CC1CC1NC(=C)O, 1.012, 1.052
C=C(C)C=CC1CC1NC(C)=O: C=C(C)C=CC1CC1N=C(C)O, 0.482, 0.494